**Calculated acidities (gas phase, 298.15 K, ±2 kJ/mol)**

CSCNC(=O)COS(=O)(=O)O

ion formed                atom  deprotonation enthalpy (kJ/mol)
CSCNC(=O)COS(=O)(=O)[O-]  O     1270.7

CSCNC(=O)CP(=O)(O)O

ion formed               atom  deprotonation enthalpy (kJ/mol)
CSCNC(=O)CP(=O)([O-])O   O     1336.8
CSCNC(=O)[CH-]P(=O)(O)O  C     1413.9

CSCNC(=O)CSC

ion formed        atom  deprotonation enthalpy (kJ/mol)
CSC[N-]C(=O)CSC   N     1469.4
CS[CH-]C(=O)NCSC  C     1493.5

CSCNC(=O)C[N+](=O)[O-]

ion formed                  atom  deprotonation enthalpy (kJ/mol)
CSCNC(=O)[CH-][N+](=O)[O-]  C     1370.7
CSC[N-]C(=O)C[N+](=O)[O-]   N     1421.0

CSCNC(=O)Cc1ccccc1

ion formed              atom  deprotonation enthalpy (kJ/mol)
CSC[N-]C(=O)Cc1ccccc1   N     1473.9
CSCNC(=O)[CH-]c1ccccc1  C     1474.7

CSCNC(C)=O

ion formed       atom  deprotonation enthalpy (kJ/mol)
CSC[N-]C(C)=O    N     1480.9
[CH2-]C(=O)NCSC  C     1555.9